# Enthalpies of isomers (computed, gas phase, 298.15 K)

## C3H4ClNO5 (±0.5 kcal/mol)

isomer: relative enthalpy (kcal/mol)
O=C(OCCl)OC[N+](=O)[O-]: 0.0
O=C(OCCl)[C@@H](O)[N+](=O)[O-]: 3.9

## C6H10O2S (±0.4 kcal/mol)

CSC(=C=O)CCCO: 16.1
C#C[C@@H](C)CS(C)(=O)=O: 35.2
C1OC[C@@H]2CCS[C@@H]2O1: 2.8
COC/C=C/C(=O)CS: 20.0
C=C[C@@H]([C@H]1CO1)[S@](C)=O: 50.4
CS/C=C\[C@@H](O)C(C)=O: 6.1
CSCOC(=O)C1CC1: 6.7
C#CCC[C@@H](O)[C@@H](O)S: 32.7
C=CC[C@@H]1O[C@H]1[S@@](C)=O: 50.9
C=C[C@@H](C(C)=O)[S@](C)=O: 20.9
C=C[C@@H](OC(C)=O)SC: 0.0
C#CCCOCOCS: 51.5

## C6H4ClNO (±0.19 kcal/mol)

C=C/C=C(/C#N)C(=O)Cl: 2.5
C=C/C=C(\C#N)C(=O)Cl: 0.0